Vibrations, calculated (gas phase, harmonic):

**COC(=O)c1cccc(CO)n1, C8H9NO3**

Harmonic vibrations (cm^-1): 38, 54, 108, 112, 159, 190, 207, 234, 339, 357, 416, 440, 474, 486, 522, 629, 681, 724, 774, 805, 840, 931, 940, 1015, 1018, 1023, 1040, 1096, 1120, 1166, 1183, 1186, 1226, 1243, 1267, 1283, 1342, 1364, 1457, 1473, 1482, 1497, 1504, 1507, 1517, 1625, 1645, 1777, 3010, 3038, 3067, 3149, 3185, 3189, 3206, 3229, 3682
Zero-point energy: 4.480 eV
Entropy at 298.15 K (vibrations below 60 cm^-1 counted as 60): 440.2 J/(mol K)
Rotational constants (GHz): 1.442, 0.682, 0.466

**OB(O)[C@H](O)/C=C\[C@H]1CO1, C5H9BO4**

Harmonic vibrations (cm^-1): 63, 92, 110, 148, 173, 238, 290, 299, 325, 375, 430, 522, 537, 572, 648, 691, 745, 768, 785, 829, 874, 947, 995, 1022, 1038, 1057, 1071, 1102, 1114, 1168, 1187, 1198, 1247, 1295, 1314, 1363, 1411, 1420, 1452, 1467, 1530, 1695, 3050, 3120, 3147, 3159, 3179, 3220, 3711, 3820, 3860
Zero-point energy: 4.084 eV
Entropy at 298.15 K (vibrations below 60 cm^-1 counted as 60): 415.1 J/(mol K)
Rotational constants (GHz): 2.099, 0.939, 0.778

**OB(O)[C@H](O)/C=C\[C@@H]1CO1, C5H9BO4**

Harmonic vibrations (cm^-1): 38, 84, 101, 140, 176, 245, 284, 314, 328, 383, 446, 504, 516, 574, 645, 694, 710, 797, 800, 833, 886, 951, 994, 1019, 1026, 1078, 1108, 1116, 1144, 1166, 1182, 1209, 1240, 1287, 1322, 1358, 1386, 1414, 1448, 1465, 1528, 1693, 2998, 3123, 3133, 3160, 3180, 3223, 3631, 3821, 3859
Zero-point energy: 4.077 eV
Entropy at 298.15 K (vibrations below 60 cm^-1 counted as 60): 416.8 J/(mol K)
Rotational constants (GHz): 2.220, 0.906, 0.715

**C[S@](=O)CC(=O)[C@H](O)C(F)F, C5H8F2O3S**

Harmonic vibrations (cm^-1): 55, 71, 77, 132, 166, 200, 216, 230, 262, 293, 332, 355, 417, 473, 516, 566, 578, 679, 703, 717, 806, 870, 890, 911, 959, 996, 1076, 1101, 1141, 1159, 1202, 1216, 1269, 1295, 1339, 1346, 1405, 1412, 1434, 1447, 1477, 1484, 1757, 3053, 3056, 3076, 3126, 3151, 3160, 3168, 3523
Zero-point energy: 3.741 eV
Entropy at 298.15 K (vibrations below 60 cm^-1 counted as 60): 448.2 J/(mol K)
Rotational constants (GHz): 1.515, 0.691, 0.649

**COC(=O)[C@H]1C[C@H](OC)[C@](C(=O)C[C@@H]2CCCCO2)([N+](=O)[O-])C1, C15H23NO7**

Harmonic vibrations (cm^-1): 23, 30, 41, 52, 58, 78, 91, 93, 104, 131, 140, 145, 159, 166, 174, 208, 215, 229, 239, 256, 302, 330, 338, 345, 350, 380, 422, 441, 456, 458, 479, 497, 510, 566, 584, 610, 655, 687, 699, 763, 799, 815, 826, 842, 861, 874, 880, 885, 938, 952, 962, 965, 994, 998, 1013, 1033, 1059, 1066, 1079, 1094, 1108, 1123, 1132, 1135, 1150, 1172, 1184, 1185, 1188, 1207, 1213, 1220, 1227, 1234, 1244, 1248, 1271, 1281, 1295, 1304, 1321, 1327, 1349, 1361, 1363, 1379, 1389, 1390, 1393, 1406, 1418, 1419, 1423, 1463, 1478, 1479, 1482, 1487, 1489, 1495, 1496, 1498, 1502, 1507, 1512, 1513, 1606, 1778, 1793, 2987, 2998, 3027, 3027, 3031, 3039, 3058, 3062, 3062, 3074, 3084, 3086, 3087, 3093, 3096, 3100, 3103, 3114, 3142, 3144, 3145, 3150, 3175
Zero-point energy: 10.474 eV
Entropy at 298.15 K (vibrations below 60 cm^-1 counted as 60): 665.1 J/(mol K)
Rotational constants (GHz): 0.345, 0.215, 0.158

**COC(=O)[C@H]1C[C@@H](OC)[C@](C(=O)C[C@H]2CCCCO2)([N+](=O)[O-])C1, C15H23NO7**

Harmonic vibrations (cm^-1): 14, 24, 31, 44, 58, 74, 81, 105, 111, 127, 133, 152, 156, 175, 195, 206, 214, 240, 250, 254, 286, 321, 327, 344, 352, 371, 377, 425, 450, 462, 492, 496, 515, 540, 570, 614, 624, 705, 735, 767, 779, 803, 829, 843, 867, 873, 896, 900, 929, 947, 960, 972, 978, 1000, 1026, 1043, 1064, 1076, 1082, 1084, 1104, 1112, 1136, 1140, 1155, 1160, 1181, 1186, 1190, 1203, 1206, 1212, 1231, 1233, 1252, 1260, 1270, 1288, 1295, 1304, 1325, 1337, 1344, 1351, 1356, 1374, 1384, 1388, 1396, 1413, 1418, 1420, 1432, 1452, 1476, 1482, 1485, 1487, 1494, 1497, 1498, 1504, 1508, 1509, 1511, 1515, 1612, 1773, 1792, 2981, 2994, 3024, 3025, 3037, 3038, 3041, 3056, 3062, 3069, 3080, 3082, 3090, 3099, 3100, 3101, 3103, 3108, 3129, 3149, 3152, 3159, 3185
Zero-point energy: 10.469 eV
Entropy at 298.15 K (vibrations below 60 cm^-1 counted as 60): 667.7 J/(mol K)
Rotational constants (GHz): 0.355, 0.158, 0.131